Computed bond strengths of CC(=O)OC1CC(=O)N(F)C1 (isolated molecules, 298.15 K, machine-learned potential, ±0.5 kcal/mol):

bond	radicals formed	bond dissociation enthalpy (kcal/mol)
C-C	[CH3] + O=[C]OC1CC(=O)N(F)C1	95.8
C-O	C[C]=O + [O]C1CC(=O)N(F)C1	101.1
C-O	CC([O])=O + O=C1C[CH]CN1F	88.1
F-N	CC(=O)OC1C[N]C(=O)C1 + [F]	69.3
C-H	[CH2]C(=O)OC1CC(=O)N(F)C1 + [H]	98.6
C-H	CC(=O)O[C]1CC(=O)N(F)C1 + [H]	99.0
C-H	CC(=O)OC1[CH]C(=O)N(F)C1 + [H]	97.0
C-H	CC(=O)OC1[CH]N(F)C(=O)C1 + [H]	95.1